Calculated bonds broken and formed (isolated molecules, 298.15 K, bond dissociation enthalpies in kJ/mol, machine-learned potential, ±1.8 kJ/mol)

C#CC(C)(C)CCl + hydrogen chloride (Cl) -> C#CC(C)(Cl)CCl + methane (C)
Broken: C-C in C#CC(C)(C)CCl 323.0, Cl-H in hydrogen chloride (Cl) 431.1
Formed: C-Cl in C#CC(C)(Cl)CCl 290.1, C-H in methane (C) 438.0
ΔH = 754.1 - 728.1 = 26.0 kJ/mol

BCC#CC + ammonia (N) -> methylamine (CN) + BCC#C
Broken: C-C in BCC#CC 529.0, N-H in ammonia (N) 448.6
Formed: C-N in methylamine (CN) 352.4, C-H in BCC#C 557.6
ΔH = 977.6 - 910.0 = 67.6 kJ/mol